Tautomeric equilibria, calculated (isolated molecules, 298.15 K, from a machine-learned potential, ±0.8 kcal/mol)

| tautomer A | tautomer B | ΔH (A to B) (kcal/mol) | ΔG (A to B) (kcal/mol) | B at equilibrium (%) |
| --- | --- | --- | --- | --- |
| CCP(C)c1nonc1C(=O)C1=CCC(=O)C=N1 | CCP(C)c1nonc1C(=O)c1ccc(O)cn1 | -22.6 | -22.0 | >99 |
| CCP(C)c1nonc1C(O)=C1C=CC(=O)C=N1 | CCP(C)c1nonc1C(=O)c1ccc(O)cn1 | -11.2 | -11.6 | >99 |
| CCP(C)c1nonc1C(=O)C1C=CC(=O)C=N1 | CCP(C)c1nonc1C(=O)c1ccc(O)cn1 | -22.0 | -21.8 | >99 |
| CCP(C)c1nonc1C(=O)C1=NCC(=O)C=C1 | CCP(C)c1nonc1C(=O)c1ccc(O)cn1 | -19.9 | -19.3 | >99 |
| CCP(CC)C1=C(F)C(N=O)C(NN)=C(CN=O)C1 | CCP(CC)c1cc(C=NO)c(NN)c(NO)c1F | -53.0 | -52.2 | >99 |
| CCP(CC)C1=C(F)C(=NO)C(NN)=C(CN=O)C1 | CCP(CC)c1cc(C=NO)c(NN)c(NO)c1F | -35.4 | -34.8 | >99 |
| CCP(CC)c1cc(CN=O)c(NN)c(NO)c1F | CCP(CC)c1cc(C=NO)c(NN)c(NO)c1F | -20.3 | -19.8 | >99 |
| CCP(CC)C1=C(F)C(NO)=C(NN)C(=CN=O)C1 | CCP(CC)c1cc(C=NO)c(NN)c(NO)c1F | -40.4 | -40.0 | >99 |
| CCP(C=[N+]([O-])O)c1cccc2nn(P(C)C)nc12 | CCP(C[N+](=O)[O-])c1cccc2nn(P(C)C)nc12 | -11.4 | -10.7 | >99 |
| CCSC(OCP(C)c1[nH]nnc1Oc1nncs1)=C(O)OC | CCSC(OCP(C)c1n[nH]nc1Oc1nncs1)C(=O)OC | -21.2 | -20.8 | >99 |
| CCSC(OCP(C)c1n[nH]nc1Oc1nncs1)=C(O)OC | CCSC(OCP(C)c1n[nH]nc1Oc1nncs1)C(=O)OC | -23.0 | -22.6 | >99 |
| CCSC(OCP(C)c1nn[nH]c1Oc1nncs1)=C(O)OC | CCSC(OCP(C)c1n[nH]nc1Oc1nncs1)C(=O)OC | -24.5 | -24.2 | >99 |
| CCSC(OCP(C)c1[nH]nnc1Oc1nncs1)C(=O)OC | CCSC(OCP(C)c1n[nH]nc1Oc1nncs1)C(=O)OC | 0.2 | 0.4 | 35 |